# Proton affinities of CC1CCCSC1 (calculated, isolated molecules, 298.15 K, ±1.8 kJ/mol)

ion formed,atom,proton affinity (kJ/mol)
CC1CCC[SH+]C1,S,856.1